Calculated positions (Å) and forces (eV/Å, ±0.009), distorted molecules. Atoms in the order of the SMILES, hydrogens last

NCC(=O)NCC(F)F

Energy above the relaxed shape: 1.340 eV

atom	x (Å)	y (Å)	z (Å)	Fx (eV/Å)	Fy (eV/Å)	Fz (eV/Å)
N1	1.757	1.346	1.168	0.285	-0.559	1.301
C2	0.486	1.917	0.824	-0.677	0.811	-1.326
C3	-0.561	0.901	0.178	8.983	-2.047	5.403
O4	-1.499	1.194	-0.372	-7.176	2.484	-4.124
N5	-0.121	-0.380	0.376	0.045	-1.695	0.733
C6	-1.023	-1.459	-0.083	4.311	0.644	-1.694
C7	-0.619	-1.808	-1.566	-0.446	6.272	0.702
F8	-1.453	-2.678	-1.970	-1.621	-3.688	-1.507
F9	0.686	-2.148	-1.729	-0.569	-0.577	0.399
H10	2.248	1.784	1.946	-0.627	-0.002	-0.294
H11	2.413	1.288	0.440	0.597	-0.069	-1.194
H12	0.549	2.721	0.026	-0.115	-0.467	1.134
H13	0.095	2.302	1.768	-0.461	0.197	-0.470
H14	0.754	-0.603	0.933	-1.795	0.866	-1.132
H15	-2.011	-1.185	0.040	-1.966	0.667	-0.344
H16	-0.849	-2.347	0.437	0.385	-1.342	1.257
H17	-0.822	-0.856	-2.224	0.847	-1.493	1.154

FC/C(=C/c1ccc(Cl)cc1)C1CC1

Energy above the relaxed shape: 2.452 eV

atom	x (Å)	y (Å)	z (Å)	Fx (eV/Å)	Fy (eV/Å)	Fz (eV/Å)
F1	-2.017	2.458	-1.969	0.048	-0.047	-0.023
C2	-2.337	1.316	-1.233	-0.787	0.742	0.750
C3	-1.100	0.666	-0.697	-3.512	1.795	1.038
C4	-0.863	0.763	0.623	0.488	-0.332	-0.116
C5	0.252	0.171	1.377	-0.046	-0.048	-0.007
C6	0.828	0.898	2.423	-0.005	0.026	0.025
C7	1.875	0.379	3.172	-0.024	0.023	-0.015
C8	2.343	-0.897	2.886	-0.023	-0.017	-0.032
Cl9	3.638	-1.561	3.821	0.008	0.002	0.004
C10	1.775	-1.653	1.870	0.016	-0.013	0.009
C11	0.735	-1.116	1.122	-0.020	-0.007	-0.094
C12	-0.505	0.016	-1.755	11.557	-1.592	4.939
C13	-0.347	0.160	-3.137	-1.747	1.168	-3.170
C14	-0.728	-1.147	-2.518	-2.443	-2.054	-1.471
H15	-2.885	0.653	-1.904	0.009	-0.020	0.001
H16	-2.992	1.624	-0.421	-0.160	0.094	-0.058
H17	-1.549	1.362	1.211	0.017	0.069	-0.119
H18	0.457	1.889	2.647	0.006	-0.005	0.000
H19	2.324	0.950	3.971	0.000	0.012	0.013
H20	2.138	-2.651	1.676	0.001	0.005	-0.005
H21	0.276	-1.714	0.347	0.007	0.015	0.011
H22	0.811	-0.155	-1.297	-3.305	0.484	-0.985
H23	-1.133	0.807	-3.493	-0.221	-0.269	-0.996
H24	0.566	0.200	-3.712	0.211	0.281	0.572
H25	-0.086	-2.001	-2.672	0.194	0.149	0.584
H26	-1.780	-1.379	-2.441	-0.272	-0.463	-0.857